Calculated bond dissociation enthalpies (gas phase, 298.15 K, machine-learned potential, ±2 kJ/mol)

**CSc1ccsc1**

bond	radicals formed	bond dissociation enthalpy (kJ/mol)
C-H	CSc1[c]scc1 + hydrogen atom, [H]	491.7
C-H	CSc1c[c]sc1 + hydrogen atom, [H]	490.2
C-H	CSc1[c]csc1 + hydrogen atom, [H]	484.5
C-H	[CH2]Sc1ccsc1 + hydrogen atom, [H]	392.0
C-S	C[S] + [c]1ccsc1	369.2
C-S	methyl radical, [CH3] + [S]c1ccsc1	271.9

**CSc1cscc1-c1ccccc1**

bond	radicals formed	bond dissociation enthalpy (kJ/mol)
C-C	CSc1[c]csc1 + phenyl radical, [c]1ccccc1	508.6
C-H	CSc1[c]scc1-c1ccccc1 + hydrogen atom, [H]	494.9
C-H	CSc1cs[c]c1-c1ccccc1 + hydrogen atom, [H]	490.8
C-H	CSc1cscc1-c1cc[c]cc1 + hydrogen atom, [H]	472.2
C-H	CSc1cscc1-c1c[c]ccc1 + hydrogen atom, [H]	471.1
C-H	CSc1cscc1-c1[c]cccc1 + hydrogen atom, [H]	469.8
C-H	[CH2]Sc1cscc1-c1ccccc1 + hydrogen atom, [H]	397.9
C-S	C[S] + [c]1cscc1-c1ccccc1	370.0
C-S	methyl radical, [CH3] + [S]c1cscc1-c1ccccc1	276.7

**CSc1cscc1C**

bond	radicals formed	bond dissociation enthalpy (kJ/mol)
C-H	CSc1[c]scc1C + hydrogen atom, [H]	495.0
C-H	CSc1cs[c]c1C + hydrogen atom, [H]	489.7
C-C	CSc1[c]csc1 + methyl radical, [CH3]	448.7
C-H	[CH2]Sc1cscc1C + hydrogen atom, [H]	393.7
C-H	[CH2]c1cscc1SC + hydrogen atom, [H]	376.1
C-S	C[S] + Cc1[c]csc1	371.8
C-S	methyl radical, [CH3] + Cc1cscc1[S]	268.9

**CSc1cscc1C(=O)O**

bond	radicals formed	bond dissociation enthalpy (kJ/mol)
C-H	CSc1[c]scc1C(=O)O + hydrogen atom, [H]	497.5
C-H	CSc1cs[c]c1C(=O)O + hydrogen atom, [H]	493.3
C-C	CSc1[c]csc1 + O=[C]O	454.0
C-O	CSc1cscc1[C]=O + hydroxyl radical, [OH]	453.8
O-H	CSc1cscc1C([O])=O + hydrogen atom, [H]	439.8
C-H	[CH2]Sc1cscc1C(=O)O + hydrogen atom, [H]	402.4
C-S	C[S] + O=C(O)c1[c]csc1	368.8
C-S	methyl radical, [CH3] + O=C(O)c1cscc1[S]	275.1

**CSc1cscc1C(C)(C)C**

bond	radicals formed	bond dissociation enthalpy (kJ/mol)
C-H	CSc1[c]scc1C(C)(C)C + hydrogen atom, [H]	493.0
C-H	CSc1cs[c]c1C(C)(C)C + hydrogen atom, [H]	485.7
C-H	[CH2]C(C)(C)c1cscc1SC + hydrogen atom, [H]	426.5
C-C	CSc1[c]csc1 + tert-butyl radical, C[C](C)C	424.7
C-H	[CH2]Sc1cscc1C(C)(C)C + hydrogen atom, [H]	391.9
C-S	C[S] + CC(C)(C)c1[c]csc1	360.2
C-C	CSc1cscc1[C](C)C + methyl radical, [CH3]	324.5
C-S	methyl radical, [CH3] + CC(C)(C)c1cscc1[S]	268.7

**CSc1cscc1C(C)=O**

bond	radicals formed	bond dissociation enthalpy (kJ/mol)
C-H	CSc1[c]scc1C(C)=O + hydrogen atom, [H]	496.3
C-H	CSc1cs[c]c1C(C)=O + hydrogen atom, [H]	484.9
C-C	CSc1[c]csc1 + acetyl radical, C[C]=O	417.1
C-H	[CH2]C(=O)c1cscc1SC + hydrogen atom, [H]	401.1
C-H	[CH2]Sc1cscc1C(C)=O + hydrogen atom, [H]	395.6
C-S	C[S] + CC(=O)c1[c]csc1	362.3
C-C	CSc1cscc1[C]=O + methyl radical, [CH3]	351.7
C-S	methyl radical, [CH3] + CC(=O)c1cscc1[S]	277.1

**CSc1cscc1C(N)=O**

bond	radicals formed	bond dissociation enthalpy (kJ/mol)
C-H	CSc1cs[c]c1C(N)=O + hydrogen atom, [H]	498.2
C-H	CSc1[c]scc1C(N)=O + hydrogen atom, [H]	494.9
N-H	CSc1cscc1C([NH])=O + hydrogen atom, [H]	472.7
C-C	CSc1[c]csc1 + N[C]=O	442.1
C-N	CSc1cscc1[C]=O + amino radical, [NH2]	420.0
C-H	[CH2]Sc1cscc1C(N)=O + hydrogen atom, [H]	401.5
C-S	C[S] + NC(=O)c1[c]csc1	372.8
C-S	methyl radical, [CH3] + NC(=O)c1cscc1[S]	273.0

**CSc1cscc1CN**

bond	radicals formed	bond dissociation enthalpy (kJ/mol)
C-H	CSc1[c]scc1CN + hydrogen atom, [H]	494.6
C-H	CSc1cs[c]c1CN + hydrogen atom, [H]	489.6
N-H	CSc1cscc1C[NH] + hydrogen atom, [H]	420.2
C-C	CSc1[c]csc1 + [CH2]N	417.5
C-H	[CH2]Sc1cscc1CN + hydrogen atom, [H]	394.3
C-S	C[S] + NCc1[c]csc1	374.2
C-H	CSc1cscc1[CH]N + hydrogen atom, [H]	339.1
C-N	[CH2]c1cscc1SC + amino radical, [NH2]	309.6
C-S	methyl radical, [CH3] + NCc1cscc1[S]	269.9